## Isomers, calculated (gas phase, 298.15 K)

### C17H20N4O2S (±4 kJ/mol)

{"isomer": "O=C(Nc1cccnn1)c1csnc1[C@@H](O)[C@]12CCCC[C@H]1CC2", "enthalpy_above_the_lowest_of_these_kj_per_mol": 157.6}
{"isomer": "NS(=O)(=O)c1nc2ccccc2cc1/C=N/[C@@H]1CC[C@H]2CNC[C@H]21", "enthalpy_above_the_lowest_of_these_kj_per_mol": 86.4}
{"isomer": "O=S(=O)(Nc1cc2c(cn1)NCCC2)[C@@H]1CCCc2cnccc21", "enthalpy_above_the_lowest_of_these_kj_per_mol": 0.0}
{"isomer": "CN(CC#C[C@@H]1CCNCO1)c1cnncc1OCc1cccs1", "enthalpy_above_the_lowest_of_these_kj_per_mol": 480.1}
{"isomer": "O=C(Nc1cccnc1CO[C@@H]1CCSCCN1)c1cccnc1", "enthalpy_above_the_lowest_of_these_kj_per_mol": 60.4}

### C11H20OSi (±1 kJ/mol)

{"isomer": "CC(=O)C/C=C(/C1CC1)[Si](C)(C)C", "enthalpy_above_the_lowest_of_these_kj_per_mol": 1.7}
{"isomer": "CC(=O)C/C=C(\\C1CC1)[Si](C)(C)C", "enthalpy_above_the_lowest_of_these_kj_per_mol": 0.0}

### C6H7F3O (±0.8 kJ/mol)

{"isomer": "C=C(/C=C\\C(F)(F)F)OC", "enthalpy_above_the_lowest_of_these_kj_per_mol": 23.2}
{"isomer": "C=C(/C=C/C(F)(F)F)OC", "enthalpy_above_the_lowest_of_these_kj_per_mol": 0.0}

### C16H29N3O4S (±4 kJ/mol)

{"isomer": "CC(=O)N[C@@H]1CN[C@@H](O[C@@H]2CC[C@H]3CCC[C@H](S(N)(=O)=O)C[C@H]32)C1", "enthalpy_above_the_lowest_of_these_kj_per_mol": 0.0}
{"isomer": "CN[C@@H]1CC[C@](NC(=O)[C@@H]2CCO2)(NS(=O)(=O)C2CCCCC2)C1", "enthalpy_above_the_lowest_of_these_kj_per_mol": 95.9}

### C12H12F3N (±1.1 kJ/mol)

{"isomer": "C=CCN/C=C\\c1ccc(C(F)(F)F)cc1", "enthalpy_above_the_lowest_of_these_kj_per_mol": 2.9}
{"isomer": "C=CCN/C=C/c1ccc(C(F)(F)F)cc1", "enthalpy_above_the_lowest_of_these_kj_per_mol": 0.0}

### C12H13NO3 (±1.1 kJ/mol)

{"isomer": "Nc1ccc(CC(=O)/C=C(\\O)[C@@H]2CO2)cc1", "enthalpy_above_the_lowest_of_these_kj_per_mol": 0.0}
{"isomer": "Nc1ccc(CC(=O)/C=C(/O)[C@@H]2CO2)cc1", "enthalpy_above_the_lowest_of_these_kj_per_mol": 26.1}

### C7H15O3PS (±0.9 kJ/mol)

{"isomer": "COP(=O)(C/C=C/CSC)OC", "enthalpy_above_the_lowest_of_these_kj_per_mol": 0.0}
{"isomer": "COP(=O)(C/C=C\\CSC)OC", "enthalpy_above_the_lowest_of_these_kj_per_mol": 4.8}

### C8H12O3S (±0.9 kJ/mol)

{"isomer": "COC(=O)[C@@H]1CCC=C1[S@](C)=O", "enthalpy_above_the_lowest_of_these_kj_per_mol": 0.0}
{"isomer": "COC(=O)[C@@H]1CCC=C1[S@@](C)=O", "enthalpy_above_the_lowest_of_these_kj_per_mol": 1.8}